Calculated proton affinities (isolated molecules, 298.15 K, ±0.5 kcal/mol)

CC(=O)OCNCCO:

{"ion_formed": "CC(=O)OC[NH2+]CCO", "atom": "N", "proton_affinity_kcal_per_mol": 224.8}

C=Cc1cncnc1C:

{"ion_formed": "C=Cc1c[nH+]cnc1C", "atom": "N", "proton_affinity_kcal_per_mol": 219.6}
{"ion_formed": "C=Cc1cnc[nH+]c1C", "atom": "N", "proton_affinity_kcal_per_mol": 219.4}

COC(=O)OCN(C)C:

{"ion_formed": "COC(=O)OC[NH+](C)C", "atom": "N", "proton_affinity_kcal_per_mol": 225.2}